Isomers (calculated, isolated molecules, 298.15 K, machine-learned potential, ±0.3 kcal/mol)

**C15H20O2**

isomer	enthalpy above the lowest of these (kcal/mol)
CC(=O)Oc1cccc(/C=C/CC(C)(C)C)c1	0.0
CC(=O)Oc1cccc(/C=C\CC(C)(C)C)c1	1.2

**C11H16ClN3O3**

isomer	enthalpy above the lowest of these (kcal/mol)
C=C[C@H]1CC[C@]2(Cl)O[C@@H](/C=N/O)NC[C@@]12C(N)=O	4.2
C=C[C@H]1CC[C@]2(Cl)O[C@H](/C=N\O)NC[C@@]12C(N)=O	1.9
C=C[C@H]1CC[C@]2(Cl)O[C@@H](/C=N\O)NC[C@]12C(N)=O	0.6
C=C[C@H]1CC[C@]2(Cl)O[C@@H](/C=N/O)NC[C@]12C(N)=O	0.0

**C15H14FN**

isomer	enthalpy above the lowest of these (kcal/mol)
Fc1ccc([C@H]2CC[C@H]2c2ccncc2)cc1	2.3
Fc1ccc([C@H]2CC[C@@H]2c2ccncc2)cc1	0.0

**C3H10BO3P**

isomer	enthalpy above the lowest of these (kcal/mol)
CP(C)(=O)CB(O)O	0.0
CP(C)COB(O)O	18.2